**Heats of reaction, calculated (gas phase, 298.15 K, ±1 kcal/mol)**

| reaction | type | reaction enthalpy (kcal/mol) | ΔG (kcal/mol) |
| --- | --- | --- | --- |
| CC(=O)NC(CO)NC(=O)c1ccccc1 + O = CC(=O)NC(N)CO + O=C(O)c1ccccc1 | hydrolysis of the C(=O)-N bond | 8.9 | 6.2 |
| CC(=O)NC(F)NC(=O)c1ccccc1 + O[N+](=O)[O-] = CC(=O)NC(F)NC(=O)c1cccc([N+](=O)[O-])c1 + O | nitration of the aromatic ring with nitric acid | -28.8 | -27.1 |
| CC(=O)NC(N)NC(=O)c1ccccc1 + O[N+](=O)[O-] = CC(=O)NC(N)NC(=O)c1cccc([N+](=O)[O-])c1 + O | nitration of the aromatic ring with nitric acid | -29.8 | -28.3 |
| CC(=O)NC(NC(=O)c1ccccc1)C(C)(C)C + O[N+](=O)[O-] = CC(=O)NC(NC(=O)c1ccccc1[N+](=O)[O-])C(C)(C)C + O | nitration of the aromatic ring with nitric acid | -27.1 | -24.6 |
| CC(=O)NC(NC(=O)c1ccccc1)C(C)=O + O = CC(=O)NC(NC(=O)c1ccccc1)C(C)(O)O | hydration of the carbonyl group | -7.7 | 5.0 |
| CC(=O)NC(NC(=O)c1ccccc1)C(N)=O + O[N+](=O)[O-] = CC(=O)NC(NC(=O)c1ccccc1[N+](=O)[O-])C(N)=O + O | nitration of the aromatic ring with nitric acid | -26.2 | -24.2 |
| CC(=O)NC(NC(=O)c1ccccc1)C1CC1 + O[N+](=O)[O-] = CC(=O)NC(NC(=O)c1cccc([N+](=O)[O-])c1)C1CC1 + O | nitration of the aromatic ring with nitric acid | -28.5 | -26.6 |